# Computed enthalpies of homolysis (isolated molecules, 298.15 K, ±2 kJ/mol)

## NN1CCC(C=O)CC1=O

{"bond": "N-N", "radicals_formed": "amino radical ([NH2]) + O=CC1CC[N]C(=O)C1", "enthalpy_of_homolysis_kj_per_mol": 317.3}
{"bond": "C-C", "radicals_formed": "NN1CC[CH]CC1=O + formyl radical ([CH]=O)", "enthalpy_of_homolysis_kj_per_mol": 342.3}
{"bond": "N-H", "radicals_formed": "[NH]N1CCC(C=O)CC1=O + hydrogen atom ([H])", "enthalpy_of_homolysis_kj_per_mol": 348.6}
{"bond": "C-H", "radicals_formed": "NN1[CH]CC(C=O)CC1=O + hydrogen atom ([H])", "enthalpy_of_homolysis_kj_per_mol": 383.1}
{"bond": "C-H", "radicals_formed": "NN1C[CH]C(C=O)CC1=O + hydrogen atom ([H])", "enthalpy_of_homolysis_kj_per_mol": 418.6}
{"bond": "C-H", "radicals_formed": "NN1CC[C](C=O)CC1=O + hydrogen atom ([H])", "enthalpy_of_homolysis_kj_per_mol": 364.5}
{"bond": "C-H", "radicals_formed": "NN1CCC([C]=O)CC1=O + hydrogen atom ([H])", "enthalpy_of_homolysis_kj_per_mol": 375.0}
{"bond": "C-H", "radicals_formed": "NN1CCC(C=O)[CH]C1=O + hydrogen atom ([H])", "enthalpy_of_homolysis_kj_per_mol": 394.6}

## NN1CCC(F)CC1=O

{"bond": "N-N", "radicals_formed": "amino radical ([NH2]) + O=C1CC(F)CC[N]1", "enthalpy_of_homolysis_kj_per_mol": 317.3}
{"bond": "C-F", "radicals_formed": "NN1CC[CH]CC1=O + fluorine atom ([F])", "enthalpy_of_homolysis_kj_per_mol": 478.8}
{"bond": "N-H", "radicals_formed": "[NH]N1CCC(F)CC1=O + hydrogen atom ([H])", "enthalpy_of_homolysis_kj_per_mol": 348.3}
{"bond": "C-H", "radicals_formed": "NN1[CH]CC(F)CC1=O + hydrogen atom ([H])", "enthalpy_of_homolysis_kj_per_mol": 385.2}
{"bond": "C-H", "radicals_formed": "NN1C[CH]C(F)CC1=O + hydrogen atom ([H])", "enthalpy_of_homolysis_kj_per_mol": 423.1}
{"bond": "C-H", "radicals_formed": "NN1CC[C](F)CC1=O + hydrogen atom ([H])", "enthalpy_of_homolysis_kj_per_mol": 415.2}
{"bond": "C-H", "radicals_formed": "NN1CCC(F)[CH]C1=O + hydrogen atom ([H])", "enthalpy_of_homolysis_kj_per_mol": 403.4}

## NN1CCC(S)CC1=O

{"bond": "N-N", "radicals_formed": "amino radical ([NH2]) + O=C1CC(S)CC[N]1", "enthalpy_of_homolysis_kj_per_mol": 317.0}
{"bond": "C-S", "radicals_formed": "NN1CC[CH]CC1=O + sulfanyl radical ([SH])", "enthalpy_of_homolysis_kj_per_mol": 309.4}
{"bond": "N-H", "radicals_formed": "[NH]N1CCC(S)CC1=O + hydrogen atom ([H])", "enthalpy_of_homolysis_kj_per_mol": 347.9}
{"bond": "C-H", "radicals_formed": "NN1[CH]CC(S)CC1=O + hydrogen atom ([H])", "enthalpy_of_homolysis_kj_per_mol": 384.1}
{"bond": "C-H", "radicals_formed": "NN1C[CH]C(S)CC1=O + hydrogen atom ([H])", "enthalpy_of_homolysis_kj_per_mol": 413.2}
{"bond": "C-H", "radicals_formed": "NN1CC[C](S)CC1=O + hydrogen atom ([H])", "enthalpy_of_homolysis_kj_per_mol": 389.2}
{"bond": "S-H", "radicals_formed": "NN1CCC([S])CC1=O + hydrogen atom ([H])", "enthalpy_of_homolysis_kj_per_mol": 368.0}
{"bond": "C-H", "radicals_formed": "NN1CCC(S)[CH]C1=O + hydrogen atom ([H])", "enthalpy_of_homolysis_kj_per_mol": 390.9}